Computed geometry and vibrations (isolated molecules, Å, at the energy minimum)

C[S@@](=O)C(=O)C(=O)c1cccs1, C7H6O3S2

18
C[S@@](=O)C(=O)C(=O)c1cccs1 C7H6O3S2
C -2.362 1.459 -1.743
S -2.187 2.170 -0.089
O -3.472 1.975 0.603
C -1.108 0.778 0.530
O -1.535 0.048 1.373
C 0.313 0.762 -0.048
O 0.609 1.680 -0.794
C 1.222 -0.313 0.302
C 1.023 -1.426 1.095
C 2.175 -2.238 1.171
C 3.218 -1.727 0.440
S 2.819 -0.270 -0.344
H -3.079 2.098 -2.254
H -1.404 1.477 -2.254
H -2.764 0.452 -1.651
H 0.090 -1.630 1.593
H 2.235 -3.153 1.738
H 4.206 -2.141 0.330

Vibrational wavenumbers, cm⁻¹: 16, 50, 86, 112, 159, 174, 198, 214, 228, 272, 332, 393, 415, 472, 504, 576, 614, 675, 697, 710, 744, 764, 770, 881, 883, 946, 955, 971, 1034, 1089, 1105, 1144, 1263, 1312, 1323, 1390, 1451, 1463, 1476, 1552, 1690, 1790, 3050, 3156, 3172, 3228, 3248, 3254
Zero-point energy: 74.3 kcal/mol
Entropy at 298.15 K (vibrations below 60 cm^-1 counted as 60): 460.3 J/(mol K)
Rotational constants (GHz): 1.952, 0.385, 0.339

C[P@@](CC(F)(F)F)c1n[nH]nc1NO, C5H8F3N4OP

22
C[P@@](CC(F)(F)F)c1n[nH]nc1NO C5H8F3N4OP
C 0.008 -0.663 -1.857
P 0.795 -0.208 -0.262
C 0.986 1.622 -0.492
C 2.258 1.992 -1.198
F 2.363 1.397 -2.398
F 3.344 1.652 -0.496
F 2.329 3.313 -1.414
C -0.679 -0.134 0.791
N -1.491 0.926 0.905
N -2.403 0.538 1.774
N -2.292 -0.702 2.239
C -1.194 -1.139 1.635
N -0.649 -2.393 1.923
O -0.277 -3.040 0.703
H 0.756 -0.628 -2.647
H -0.817 0.004 -2.104
H -0.366 -1.682 -1.770
H 0.148 2.042 -1.046
H 1.010 2.090 0.490
H -3.142 1.147 2.074
H -1.358 -2.981 2.344
H 0.672 -3.152 0.807

Vibrational wavenumbers, cm⁻¹: 28, 36, 71, 79, 97, 129, 158, 172, 205, 238, 245, 309, 348, 368, 373, 417, 454, 487, 532, 541, 543, 655, 693, 700, 704, 770, 784, 818, 863, 892, 920, 936, 998, 1042, 1082, 1150, 1157, 1190, 1250, 1263, 1290, 1315, 1324, 1341, 1380, 1428, 1451, 1474, 1478, 1479, 1541, 1561, 3039, 3077, 3133, 3138, 3145, 3527, 3680, 3812
Zero-point energy: 96.2 kcal/mol
Entropy at 298.15 K (vibrations below 60 cm^-1 counted as 60): 504.3 J/(mol K)
Rotational constants (GHz): 1.160, 0.332, 0.293

O=C(O)C/C=C/C(=O)Cc1ccc([N+](=O)[O-])cc1, C12H11NO5

29
O=C(O)C/C=C/C(=O)Cc1ccc([N+](=O)[O-])cc1 C12H11NO5
O 2.840 1.427 -0.313
C 3.517 0.658 0.318
O 4.777 0.338 -0.021
C 3.092 -0.042 1.585
C 1.614 0.042 1.775
C 0.843 -0.995 2.111
C -0.626 -0.924 2.265
O -1.238 -1.874 2.712
C -1.373 0.312 1.784
C -1.595 0.216 0.294
C -0.856 0.987 -0.603
C -1.053 0.867 -1.972
C -1.998 -0.037 -2.427
N -2.219 -0.165 -3.872
O -3.062 -0.966 -4.248
O -1.547 0.539 -4.613
C -2.745 -0.825 -1.564
C -2.534 -0.693 -0.200
H 4.985 0.841 -0.819
H 3.617 0.460 2.403
H 3.447 -1.070 1.569
H 1.180 1.017 1.600
H 1.267 -1.976 2.291
H -2.328 0.319 2.306
H -0.835 1.225 2.028
H -0.112 1.683 -0.240
H -0.490 1.457 -2.677
H -3.469 -1.518 -1.963
H -3.097 -1.304 0.494

Vibrational wavenumbers, cm⁻¹: 8, 22, 35, 45, 54, 62, 83, 126, 141, 169, 221, 261, 304, 310, 357, 373, 417, 434, 492, 515, 528, 539, 562, 594, 640, 642, 669, 687, 719, 760, 793, 828, 850, 855, 872, 891, 918, 957, 971, 985, 997, 1010, 1035, 1105, 1124, 1134, 1148, 1165, 1201, 1210, 1222, 1279, 1290, 1305, 1320, 1333, 1338, 1348, 1386, 1422, 1448, 1457, 1492, 1535, 1584, 1647, 1655, 1702, 1734, 1813, 3039, 3078, 3117, 3135, 3172, 3192, 3192, 3201, 3235, 3236, 3765
Zero-point energy: 136.5 kcal/mol
Entropy at 298.15 K (vibrations below 60 cm^-1 counted as 60): 557.8 J/(mol K)
Rotational constants (GHz): 0.517, 0.241, 0.177

CO[C@@H]1CCCN[C@@H]2CCC[C@H](NCc3ccccc3)[C@@H]21, C18H28N2O

49
CO[C@@H]1CCCN[C@@H]2CCC[C@H](NCc3ccccc3)[C@@H]21 C18H28N2O
C -3.637 1.716 0.959
O -2.328 1.280 1.244
C -2.006 0.040 0.619
C -2.764 -1.135 1.241
C -2.603 -1.299 2.749
C -1.165 -1.330 3.268
N -0.475 -0.047 3.205
C 0.216 0.276 1.961
C 0.524 1.774 1.991
C 1.185 2.281 0.717
C 0.380 1.881 -0.513
C 0.274 0.364 -0.555
N -0.354 -0.110 -1.789
C 0.453 0.062 -3.000
C 1.814 -0.593 -2.957
C 1.939 -1.964 -3.185
C 3.176 -2.592 -3.095
C 4.310 -1.853 -2.772
C 4.199 -0.486 -2.544
C 2.958 0.137 -2.638
C -0.488 -0.183 0.662
H -4.393 1.086 1.434
H -3.819 1.729 -0.120
H -3.729 2.727 1.349
H -2.302 0.109 -0.434
H -2.420 -2.041 0.734
H -3.827 -1.048 1.005
H -3.110 -2.218 3.053
H -3.119 -0.481 3.259
H -1.189 -1.652 4.312
H -0.573 -2.076 2.731
H -1.152 0.685 3.378
H 1.176 -0.255 1.972
H -0.413 2.312 2.140
H 1.157 1.967 2.859
H 1.295 3.365 0.767
H 2.194 1.865 0.630
H -0.622 2.314 -0.476
H 0.867 2.255 -1.415
H 1.300 -0.029 -0.467
H -0.550 -1.100 -1.684
H -0.124 -0.350 -3.829
H 0.566 1.128 -3.192
H 1.061 -2.543 -3.444
H 3.258 -3.653 -3.284
H 5.273 -2.339 -2.702
H 5.075 0.095 -2.294
H 2.876 1.202 -2.462
H -0.362 -1.271 0.611

Vibrational wavenumbers, cm⁻¹: 17, 28, 41, 60, 77, 102, 131, 136, 161, 169, 197, 200, 241, 278, 288, 309, 328, 354, 364, 380, 394, 410, 417, 437, 469, 488, 500, 543, 566, 607, 628, 669, 711, 712, 732, 765, 774, 806, 817, 840, 845, 859, 862, 899, 911, 921, 931, 955, 965, 977, 987, 997, 1005, 1011, 1018, 1048, 1054, 1063, 1074, 1093, 1103, 1117, 1122, 1140, 1145, 1154, 1155, 1172, 1184, 1185, 1198, 1209, 1220, 1228, 1231, 1254, 1261, 1269, 1286, 1302, 1319, 1335, 1339, 1343, 1351, 1358, 1362, 1366, 1380, 1384, 1385, 1391, 1398, 1409, 1414, 1427, 1436, 1476, 1483, 1487, 1488, 1491, 1491, 1496, 1502, 1504, 1508, 1513, 1521, 1531, 1533, 1633, 1652, 2936, 2978, 2997, 2999, 3005, 3015, 3016, 3026, 3028, 3040, 3049, 3054, 3055, 3059, 3065, 3072, 3075, 3087, 3101, 3104, 3129, 3159, 3166, 3184, 3193, 3206, 3478, 3519
Zero-point energy: 277.4 kcal/mol
Entropy at 298.15 K (vibrations below 60 cm^-1 counted as 60): 592.4 J/(mol K)
Rotational constants (GHz): 0.555, 0.172, 0.171